**Electron affinities of radicals (computed, isolated molecules, 298.15 K, ±0.5 kcal/mol)**

radical	anion	electron affinity (kcal/mol)
Cc1ccc(C2[CH]C(=O)OC2)cc1	Cc1ccc(C2[CH-]C(=O)OC2)cc1	46.0
O=C([S])CC(=O)CCl	O=C([S-])CC(=O)CCl	78.6
O=C(S)[CH]C(=O)CCl	O=C(S)[CH-]C(=O)CCl	78.7
O=C(S)CC(=O)[CH]Cl	O=C(S)CC(=O)[CH-]Cl	58.5
[O]NCc1ccccn1	[O-]NCc1ccccn1	18.6
O[N]Cc1ccccn1	O[N-]Cc1ccccn1	13.9
[C]#CCNc1cccc(CO)c1	[C-]#CCNc1cccc(CO)c1	77.1
C#CC[N]c1cccc(CO)c1	C#CC[N-]c1cccc(CO)c1	47.9
C#CCNc1cccc(C[O])c1	C#CCNc1cccc(C[O-])c1	50.6
CC(C)C=Cn1cc(OC([O])(CF)Cc2ncncn2)cn1	CC(C)C=Cn1cc(OC([O-])(CF)Cc2ncncn2)cn1	81.3